**Calculated isomers (gas phase, 298.15 K, ±0.011 eV)**

**C6H8O4**

isomer	ΔH relative to the lowest isomer listed (eV)
O=C[C@H](/C=C\O)CC(=O)O	0.000
O=C/C=C/[C@H](O)CC(=O)O	0.048
O=C[C@H](/C=C\C(=O)O)CO	0.181
O=C/C=C/OCCC(=O)O	0.270
O=C[C@H](/C=C\CO)C(=O)O	0.427
COC(=O)/C=C\[C@H](O)C=O	0.575
CO/C=C\[C@H](C=O)C(=O)O	0.689
C=CO[C@H](O)/C=C/C(=O)O	0.706
C=CO[C@H](/C=C\O)C(=O)O	0.842
COC(=O)CO/C=C/C=O	0.891
CC(=O)O/C=C\OCC=O	1.090
O=C(O)CO/C=C\[C@H]1CO1	1.593

**C6H6F3NO5**

isomer	ΔH relative to the lowest isomer listed (eV)
COC(=O)CC(=O)O/N=C\OC(F)(F)F	0.000
COC(=O)CC(=O)O/N=C/OC(F)(F)F	0.003

**C11H17N3**

isomer	ΔH relative to the lowest isomer listed (eV)
C[C@H](N[C@]12CCC[C@H]1C2)c1cnc[nH]1	0.000
C[C@H](N[C@@]12CCC[C@@H]1C2)c1cnc[nH]1	0.017

**C17H14**

isomer	ΔH relative to the lowest isomer listed (eV)
C#Cc1cccc(/C=C/Cc2ccccc2)c1	0.000
C#Cc1cccc(/C=C\Cc2ccccc2)c1	0.074